**Bond dissociation enthalpy by substituent, computed (gas phase, 298.15 K, machine-learned potential, ±0.6 kcal/mol)**

| substituent | molecule | product | bond dissociation enthalpy (kcal/mol) |
| --- | --- | --- | --- |
| cyclopropyl | CSc1cc2cccc(C3CC3)c2[nH]1 | CSc1cc2c[c]cc(C3CC3)c2[nH]1 + [H] | 112.9 |
| methyl | CSc1cc2cccc(C)c2[nH]1 | CSc1cc2c[c]cc(C)c2[nH]1 + [H] | 112.9 |
| mercapto | CSc1cc2cccc(S)c2[nH]1 | CSc1cc2c[c]cc(S)c2[nH]1 + [H] | 113.1 |
| formyl | CSc1cc2cccc(C=O)c2[nH]1 | CSc1cc2c[c]cc(C=O)c2[nH]1 + [H] | 113.4 |
| trifluoromethyl | CSc1cc2cccc(C(F)(F)F)c2[nH]1 | CSc1cc2c[c]cc(C(F)(F)F)c2[nH]1 + [H] | 113.7 |

| substituent | molecule | product | bond dissociation enthalpy (kcal/mol) |
| --- | --- | --- | --- |
| methylsulfonyl | CS(=O)(=O)CC(O)CC=O | CS(=O)(=O)C[C](O)CC=O + [H] | 91.8 |
| dimethylamino | CN(C)CC(O)CC=O | CN(C)C[C](O)CC=O + [H] | 92.3 |
| acetamido | CC(=O)NCC(O)CC=O | CC(=O)NC[C](O)CC=O + [H] | 93.6 |
| H | CC(O)CC=O | C[C](O)CC=O + [H] | 93.8 |
| benzyl | O=CCC(O)CCc1ccccc1 | O=CC[C](O)CCc1ccccc1 + [H] | 94.3 |